Torsional profiles, calculated (isolated molecules, the rest relaxed at each angle, atoms numbered as in the SMILES, hydrogens last, machine-learned potential, ±0.004 eV)

c1cc([C@@H]2CO2)on1

C2-C3-C4-C5 angle (degrees): relative energy (eV)
0: 0.050
30: 0.024
60: 0.000
90: 0.031
120: 0.083
150: 0.070
180: 0.025
210: 0.021
240: 0.076
270: 0.147
300: 0.118
330: 0.069

O=C(O)c1cccc2ccccc12

O1-C2-C4-C5 angle (degrees): relative energy (eV)
0: 0.069
30: 0.063
60: 0.122
90: 0.173
120: 0.092
150: 0.008
180: 0.000
210: 0.008
240: 0.092
270: 0.173
300: 0.122
330: 0.063

Nc1ccc(C=C=C[SiH3])cc1

C4-C5-C6-C7 angle (degrees): relative energy (eV)
0: 0.000
30: 0.035
60: 0.125
90: 0.188
120: 0.125
150: 0.035
180: 0.000
210: 0.035
240: 0.125
270: 0.188
300: 0.125
330: 0.035

FC(F)[C@@H]1N[C@@H]1c1ccco1

N5-C6-C7-C8 angle (degrees): relative energy (eV)
0: 0.035
30: 0.033
60: 0.070
90: 0.102
120: 0.043
150: 0.001
180: 0.012
210: 0.049
240: 0.039
270: 0.068
300: 0.141
330: 0.089